## Computed bond dissociation enthalpies (gas phase, 298.15 K, ±2 kJ/mol)

### FC(F)(F)COc1cccc(C2CC2)c1

bond: radicals formed; bond dissociation enthalpy (kJ/mol)
C-O: [CH2]C(F)(F)F + [O]c1cccc(C2CC2)c1; 273
C-C: F[C](F)F + [CH2]Oc1cccc(C2CC2)c1; 396
C-H: FC(F)(F)[CH]Oc1cccc(C2CC2)c1 + hydrogen atom ([H]); 405
C-H: FC(F)(F)COc1cccc([C]2CC2)c1 + hydrogen atom ([H]); 407
C-O: [O]CC(F)(F)F + [c]1cccc(C2CC2)c1; 425
C-H: FC(F)(F)COc1cccc(C2[CH]C2)c1 + hydrogen atom ([H]); 452
C-H: FC(F)(F)COc1c[c]cc(C2CC2)c1 + hydrogen atom ([H]); 470
C-C: FC(F)(F)COc1c[c]ccc1 + [CH]1CC1; 471
C-H: FC(F)(F)COc1[c]c(C2CC2)ccc1 + hydrogen atom ([H]); 472
C-H: FC(F)(F)COc1[c]ccc(C2CC2)c1 + hydrogen atom ([H]); 472
C-H: FC(F)(F)COc1cc[c]c(C2CC2)c1 + hydrogen atom ([H]); 474
C-F: fluorine atom ([F]) + F[C](F)COc1cccc(C2CC2)c1; 532

### FC(F)(F)c1cccc(OCBr)c1

C-O: [O]c1cccc(C(F)(F)F)c1 + [CH2]Br; 283
C-Br: [CH2]Oc1cccc(C(F)(F)F)c1 + bromine atom ([Br]); 285
C-H: FC(F)(F)c1cccc(O[CH]Br)c1 + hydrogen atom ([H]); 408
C-O: FC(F)(F)c1c[c]ccc1 + [O]CBr; 420
C-C: F[C](F)F + BrCOc1c[c]ccc1; 461
C-H: FC(F)(F)c1cc[c]c(OCBr)c1 + hydrogen atom ([H]); 474
C-H: FC(F)(F)c1c[c]cc(OCBr)c1 + hydrogen atom ([H]); 475
C-H: FC(F)(F)c1[c]c(OCBr)ccc1 + hydrogen atom ([H]); 478
C-H: FC(F)(F)c1[c]ccc(OCBr)c1 + hydrogen atom ([H]); 482
C-F: fluorine atom ([F]) + F[C](F)c1cccc(OCBr)c1; 498

### FC(F)(F)c1cccc(OCCl)c1

C-O: [O]c1cccc(C(F)(F)F)c1 + [CH2]Cl; 280
C-Cl: [CH2]Oc1cccc(C(F)(F)F)c1 + chlorine atom ([Cl]); 345
C-H: FC(F)(F)c1cccc(O[CH]Cl)c1 + hydrogen atom ([H]); 406
C-O: FC(F)(F)c1c[c]ccc1 + [O]CCl; 419
C-C: F[C](F)F + ClCOc1c[c]ccc1; 461
C-H: FC(F)(F)c1cc[c]c(OCCl)c1 + hydrogen atom ([H]); 474
C-H: FC(F)(F)c1c[c]cc(OCCl)c1 + hydrogen atom ([H]); 475
C-H: FC(F)(F)c1[c]c(OCCl)ccc1 + hydrogen atom ([H]); 479
C-H: FC(F)(F)c1[c]ccc(OCCl)c1 + hydrogen atom ([H]); 482
C-F: fluorine atom ([F]) + F[C](F)c1cccc(OCCl)c1; 498